**Computed conformers (gas phase, atoms numbered as in the SMILES, hydrogens last, from a machine-learned potential, ±0.4 kJ/mol)**

COC(=O)[C@H]1CC[C@H]1S[C@H]1CCCCO1:

conformer: shape | energy above the lowest (kJ/mol)
1: C1-O2-C3-O4 4°; O2-C3-C5-C6 -27°; C7-C8-S9-C10 -162°; C8-S9-C10-C11 -61°; S9 on C10 equatorial | 0.0
2: C1-O2-C3-O4 -5°; O2-C3-C5-C6 175°; C7-C8-S9-C10 -60°; C8-S9-C10-C11 175°; S9 on C10 equatorial | 0.5
3: C1-O2-C3-O4 5°; O2-C3-C5-C6 -39°; C7-C8-S9-C10 -163°; C8-S9-C10-C11 179°; S9 on C10 equatorial | 3.8
4: C1-O2-C3-O4 -4°; O2-C3-C5-C6 177°; C7-C8-S9-C10 -78°; C8-S9-C10-C11 174°; S9 on C10 equatorial | 4.4

COC(=O)[C@H]1CC[C@@H]1S[C@H]1CCCCO1:

1: C1-O2-C3-O4 0°; O2-C3-C5-C6 124°; C7-C8-S9-C10 87°; C8-S9-C10-C11 175°; S9 on C10 equatorial | 0.0
2: C1-O2-C3-O4 -1°; O2-C3-C5-C6 134°; C7-C8-S9-C10 95°; C8-S9-C10-C11 -59°; S9 on C10 equatorial | 4.0
3: C1-O2-C3-O4 0°; O2-C3-C5-C6 133°; C7-C8-S9-C10 -76°; C8-S9-C10-C11 -85°; S9 on C10 equatorial | 9.1
4: C1-O2-C3-O4 1°; O2-C3-C5-C6 101°; C7-C8-S9-C10 94°; C8-S9-C10-C11 -56°; S9 on C10 equatorial | 11.4
5: C1-O2-C3-O4 1°; O2-C3-C5-C6 -117°; C7-C8-S9-C10 175°; C8-S9-C10-C11 96°; S9 on C10 equatorial | 13.0

COC(=O)[C@H]1CC[C@@H]1S[C@@H]1CCCCO1:

1: C1-O2-C3-O4 -1°; O2-C3-C5-C6 -77°; C7-C8-S9-C10 -176°; C8-S9-C10-C11 -175°; S9 on C10 equatorial | 0.0
2: C1-O2-C3-O4 -1°; O2-C3-C5-C6 136°; C7-C8-S9-C10 153°; C8-S9-C10-C11 58°; S9 on C10 equatorial | 5.5
3: C1-O2-C3-O4 1°; O2-C3-C5-C6 95°; C7-C8-S9-C10 -180°; C8-S9-C10-C11 -169°; S9 on C10 axial | 6.8
4: C1-O2-C3-O4 -2°; O2-C3-C5-C6 142°; C7-C8-S9-C10 68°; C8-S9-C10-C11 -176°; S9 on C10 equatorial | 7.5
5: C1-O2-C3-O4 -1°; O2-C3-C5-C6 138°; C7-C8-S9-C10 80°; C8-S9-C10-C11 -174°; S9 on C10 equatorial | 7.6

C=CO[C@H](/C=C/CCl)CN:

1: C1-C2-O3-C4 6°; C2-O3-C4-C5 -81°; O3-C4-C5-C6 -8°; C5-C6-C7-Cl8 2°; O3-C4-C9-N10 -65° | 0.0
2: C1-C2-O3-C4 174°; C2-O3-C4-C5 -78°; O3-C4-C5-C6 -5°; C5-C6-C7-Cl8 -117°; O3-C4-C9-N10 -65° | 1.7
3: C1-C2-O3-C4 169°; C2-O3-C4-C5 -73°; O3-C4-C5-C6 124°; C5-C6-C7-Cl8 -117°; O3-C4-C9-N10 -63° | 2.6
4: C1-C2-O3-C4 0°; C2-O3-C4-C5 -157°; O3-C4-C5-C6 -1°; C5-C6-C7-Cl8 2°; O3-C4-C9-N10 59° | 3.2
5: C1-C2-O3-C4 0°; C2-O3-C4-C5 -76°; O3-C4-C5-C6 140°; C5-C6-C7-Cl8 -4°; O3-C4-C9-N10 -176° | 3.9

CC(=O)/C=C/C(N)=O:

1: C1-C2-C4-C5 -178°; C4-C5-C6-N7 -180°; C5-C6-N7-H14 1° | 0.0
2: C1-C2-C4-C5 0°; C4-C5-C6-N7 -180°; C5-C6-N7-H14 -2° | 3.4
3: C1-C2-C4-C5 2°; C4-C5-C6-N7 -22°; C5-C6-N7-H14 -18° | 4.4
4: C1-C2-C4-C5 -180°; C4-C5-C6-N7 28°; C5-C6-N7-H14 173° | 9.5

C=CCCC(=O)SCc1ccncc1:

1: C1-C2-C3-C4 113°; C2-C3-C4-C5 -61°; C3-C4-C5-O6 -63°; C4-C5-S7-C8 -169°; C5-S7-C8-C9 78° | 0.0
2: C1-C2-C3-C4 -115°; C2-C3-C4-C5 -60°; C3-C4-C5-O6 -59°; C4-C5-S7-C8 -173°; C5-S7-C8-C9 81° | 3.1
3: C1-C2-C3-C4 0°; C2-C3-C4-C5 -71°; C3-C4-C5-O6 -33°; C4-C5-S7-C8 174°; C5-S7-C8-C9 -84° | 3.6
4: C1-C2-C3-C4 -117°; C2-C3-C4-C5 -178°; C3-C4-C5-O6 -12°; C4-C5-S7-C8 175°; C5-S7-C8-C9 -84° | 4.9
5: C1-C2-C3-C4 -5°; C2-C3-C4-C5 -63°; C3-C4-C5-O6 125°; C4-C5-S7-C8 175°; C5-S7-C8-C9 -87° | 5.8